**Calculated bond strengths of C=Cc1cc(C)[nH]n1 (isolated molecules, 298.15 K, machine-learned potential, ±0.02 eV)**

| bond | radicals formed | bond dissociation enthalpy (eV) |
| --- | --- | --- |
| C-C | [CH]=C + Cc1c[c]n[nH]1 | 5.289 |
| C-H | C=Cc1[c]c(C)[nH]n1 + [H] | 5.212 |
| C-H | [CH]=Cc1cc(C)[nH]n1 + [H] | 4.833 |
| C-C | C=Cc1c[c][nH]n1 + [CH3] | 4.821 |
| C-H | C=[C]c1cc(C)[nH]n1 + [H] | 4.658 |
| N-H | C=CC1=N[N]C(C)=C1 + [H] | 4.285 |
| C-H | [CH2]c1cc(C=C)n[nH]1 + [H] | 3.895 |